Acidities, computed (isolated molecules, 298.15 K, ±0.019 eV):

**CC(=O)CC=CO**

ion formed,atom,deprotonation enthalpy (eV)
CC(=O)[CH-]C=CO,C,14.966
CC(=O)CC=C[O-],O,15.055
[CH2-]C(=O)CC=CO,C,15.221

**CC(=O)CC=CS**

ion formed,atom,deprotonation enthalpy (eV)
CC(=O)CC=C[S-],S,14.504
CC(=O)[CH-]C=CS,C,15.042

**CC(=O)NC=CC(=O)O**

ion formed,atom,deprotonation enthalpy (eV)
CC(=O)[N-]C=CC(=O)O,N,14.460
CC(=O)NC=CC(=O)[O-],O,14.493
[CH2-]C(=O)NC=CC(=O)O,C,15.571